Geometry and vibrations, computed (gas phase, Å, at the energy minimum):

**C=C[C@H](C)O/C=C/C(=O)OC, C8H12O3**

23
C=C[C@H](C)O/C=C/C(=O)OC
C -1.5081 -1.1500 -2.0067
C -1.6040 0.1403 -1.6981
C -1.8955 0.6494 -0.3203
C -3.2610 1.2983 -0.2359
O -0.9592 1.6790 0.0409
C 0.2749 1.3103 0.4032
C 0.7870 0.0737 0.4903
C 2.1730 -0.0572 0.9504
O 2.9244 0.8457 1.2364
O 2.5283 -1.3565 1.0228
C 3.8682 -1.5742 1.4698
H -1.3406 -1.4764 -3.0223
H -1.5976 -1.9168 -1.2474
H -1.5056 0.9015 -2.4640
H -1.8189 -0.1641 0.4057
H -3.3271 2.1236 -0.9430
H -4.0317 0.5689 -0.4769
H -3.4327 1.6833 0.7671
H 0.8876 2.1640 0.6587
H 0.2532 -0.8249 0.2338
H 4.0075 -1.1644 2.4668
H 4.5764 -1.1035 0.7927
H 4.0014 -2.6501 1.4760

Vibrational wavenumbers, cm⁻¹: 45, 60, 78, 100, 119, 156, 201, 224, 235, 276, 285, 323, 338, 387, 454, 528, 582, 694, 751, 767, 837, 842, 914, 951, 966, 993, 1005, 1017, 1062, 1092, 1155, 1186, 1190, 1210, 1223, 1265, 1312, 1342, 1350, 1365, 1372, 1416, 1464, 1479, 1495, 1496, 1505, 1509, 1679, 1697, 1772, 3042, 3050, 3063, 3135, 3141, 3142, 3144, 3161, 3175, 3207, 3238, 3253
Zero-point energy: 119.4 kcal/mol
Entropy at 298.15 K (vibrations below 60 cm^-1 counted as 60): 463.1 J/(mol K)
Rotational constants (GHz): 2.253, 0.496, 0.432

**C=C[C@H](C)O/C=C\C(=O)OC, C8H12O3**

23
C=C[C@H](C)O/C=C\C(=O)OC
C 3.5300 0.4722 1.1048
C 2.7037 0.0916 0.1330
C 1.7212 -1.0276 0.2718
C 1.9653 -2.1359 -0.7272
O 0.3854 -0.5553 0.0044
C -0.1076 0.2940 0.9112
C -1.3201 0.8634 0.8337
C -2.2719 0.6497 -0.2590
O -2.1218 -0.0500 -1.2304
O -3.3985 1.3677 -0.0386
C -4.3899 1.2184 -1.0554
H 3.5200 -0.0163 2.0708
H 4.2424 1.2708 0.9601
H 2.7162 0.5879 -0.8312
H 1.7523 -1.4194 1.2931
H 1.9136 -1.7386 -1.7394
H 1.2091 -2.9102 -0.6206
H 2.9505 -2.5694 -0.5678
H 0.5379 0.5174 1.7542
H -1.6162 1.5242 1.6321
H -3.9986 1.5360 -2.0187
H -4.7054 0.1806 -1.1293
H -5.2177 1.8490 -0.7517

Vibrational wavenumbers, cm⁻¹: 25, 41, 73, 92, 104, 151, 176, 211, 233, 260, 322, 337, 376, 386, 411, 528, 608, 701, 748, 768, 814, 858, 899, 953, 968, 979, 1002, 1022, 1048, 1096, 1138, 1172, 1186, 1213, 1213, 1227, 1311, 1317, 1343, 1359, 1417, 1460, 1465, 1486, 1494, 1495, 1504, 1509, 1694, 1700, 1780, 3026, 3053, 3061, 3138, 3140, 3143, 3143, 3153, 3161, 3174, 3231, 3239
Zero-point energy: 119.1 kcal/mol
Entropy at 298.15 K (vibrations below 60 cm^-1 counted as 60): 466.0 J/(mol K)
Rotational constants (GHz): 2.774, 0.454, 0.410

**C=C[C@H](C)O/C=C/[C@@H]1CO1, C8H12O2**

22
C=C[C@H](C)O/C=C/[C@@H]1CO1
C 2.6385 0.2359 -0.8936
C 1.6205 1.0848 -0.7807
C 0.2489 0.8253 -1.3290
C -0.0074 1.6434 -2.5791
O -0.7588 1.2228 -0.3985
C -0.9623 0.4388 0.6867
C -0.3280 -0.6870 1.0254
C -0.7108 -1.4330 2.2450
C -1.9518 -2.2115 2.3325
O -1.8303 -0.9419 2.9802
H 2.5090 -0.7351 -1.3558
H 3.6256 0.4846 -0.5328
H 1.7561 2.0535 -0.3122
H 0.1306 -0.2408 -1.5478
H 0.1042 2.7039 -2.3585
H 0.7058 1.3710 -3.3545
H -1.0183 1.4673 -2.9404
H -1.7564 0.8312 1.3049
H 0.4989 -1.0804 0.4537
H 0.1119 -1.7546 2.8757
H -2.0130 -3.0594 3.0031
H -2.6131 -2.2191 1.4755

Vibrational wavenumbers, cm⁻¹: 51, 67, 78, 134, 145, 197, 235, 251, 302, 333, 365, 460, 513, 538, 667, 705, 804, 814, 841, 892, 924, 943, 975, 980, 992, 1018, 1070, 1099, 1103, 1159, 1163, 1178, 1204, 1233, 1283, 1307, 1317, 1344, 1354, 1364, 1412, 1432, 1461, 1493, 1504, 1523, 1694, 1707, 3023, 3049, 3108, 3122, 3133, 3139, 3140, 3160, 3207, 3214, 3215, 3235
Zero-point energy: 116.3 kcal/mol
Entropy at 298.15 K (vibrations below 60 cm^-1 counted as 60): 432.1 J/(mol K)
Rotational constants (GHz): 2.744, 0.639, 0.562

**C=C[C@H](C)O/C=C\[C@@H]1CO1, C8H12O2**

22
C=C[C@H](C)O/C=C\[C@@H]1CO1
C -0.9739 -3.0913 -1.0860
C -1.3584 -1.8535 -0.7819
C -1.0367 -1.1793 0.5153
C -2.2819 -0.8042 1.2881
O -0.3346 0.0514 0.2829
C 0.9335 -0.0974 -0.1846
C 1.7891 0.9247 -0.2420
C 1.4709 2.2870 0.2075
C 2.1070 3.4542 -0.4078
O 2.5392 2.9914 0.8694
H -0.3808 -3.6767 -0.3949
H -1.2452 -3.5544 -2.0231
H -1.9476 -1.2700 -1.4811
H -0.4020 -1.8356 1.1189
H -2.8553 -1.6970 1.5293
H -2.0108 -0.2927 2.2092
H -2.9039 -0.1399 0.6900
H 1.2019 -1.0887 -0.5285
H 2.7785 0.7427 -0.6363
H 0.5029 2.4232 0.6718
H 1.5932 4.4071 -0.4029
H 2.8150 3.2989 -1.2131

Vibrational wavenumbers, cm⁻¹: 20, 55, 73, 95, 110, 221, 239, 284, 297, 335, 355, 422, 520, 563, 657, 720, 757, 829, 840, 870, 935, 944, 952, 961, 992, 1020, 1065, 1100, 1127, 1154, 1160, 1175, 1207, 1211, 1270, 1281, 1312, 1345, 1359, 1373, 1415, 1465, 1475, 1494, 1505, 1529, 1693, 1722, 3023, 3050, 3105, 3133, 3140, 3142, 3158, 3167, 3172, 3200, 3207, 3238
Zero-point energy: 116.1 kcal/mol
Entropy at 298.15 K (vibrations below 60 cm^-1 counted as 60): 437.8 J/(mol K)
Rotational constants (GHz): 3.209, 0.543, 0.493

**C=C[C@H](C)O/C=C\CC#N, C8H11NO**

21
C=C[C@H](C)O/C=C\CC#N
C -1.3945 1.2200 2.6374
C -1.3466 1.1985 1.3072
C -0.0747 1.2711 0.5217
C -0.0217 2.4918 -0.3697
O 0.0390 0.1393 -0.3580
C 0.2232 -1.0533 0.2637
C 0.4853 -2.1680 -0.4171
C 0.6003 -2.2017 -1.9140
C 1.8769 -2.7751 -2.3500
N 2.8829 -3.2385 -2.6815
H -0.4892 1.2778 3.2281
H -2.3337 1.1912 3.1699
H -2.2577 1.1368 0.7217
H 0.7784 1.2662 1.2068
H -0.0759 3.3955 0.2337
H 0.9031 2.4992 -0.9425
H -0.8621 2.4829 -1.0624
H 0.1318 -1.0518 1.3425
H 0.6180 -3.0857 0.1349
H -0.1980 -2.8015 -2.3543
H 0.5151 -1.1946 -2.3179

Vibrational wavenumbers, cm⁻¹: 20, 24, 72, 91, 135, 183, 231, 247, 316, 335, 354, 417, 426, 501, 576, 646, 714, 743, 855, 916, 926, 939, 955, 972, 992, 1020, 1047, 1110, 1140, 1175, 1211, 1247, 1284, 1312, 1326, 1346, 1360, 1416, 1439, 1465, 1475, 1495, 1505, 1694, 1726, 2296, 3027, 3050, 3055, 3117, 3134, 3142, 3143, 3158, 3178, 3218, 3239
Zero-point energy: 108.8 kcal/mol
Entropy at 298.15 K (vibrations below 60 cm^-1 counted as 60): 441.5 J/(mol K)
Rotational constants (GHz): 3.191, 0.532, 0.481

**C=C[C@H](C)O/C=C/OC(C)=O, C8H12O3**

23
C=C[C@H](C)O/C=C/OC(C)=O
C 0.4110 2.5795 -0.4750
C -0.6326 2.1612 0.2362
C -1.6423 1.1713 -0.2611
C -2.9873 1.8239 -0.5052
O -1.8824 0.1524 0.7151
C -0.9242 -0.7907 0.8800
C 0.2376 -0.8818 0.2348
O 1.0521 -1.9604 0.5636
C 2.2103 -2.0711 -0.1271
C 2.9933 -3.2528 0.3563
O 2.5475 -1.3114 -0.9958
H 0.6158 2.1790 -1.4601
H 1.0913 3.3270 -0.0945
H -0.8235 2.5583 1.2272
H -1.2813 0.7002 -1.1813
H -3.7101 1.0807 -0.8349
H -2.8923 2.5953 -1.2666
H -3.3509 2.2820 0.4134
H -1.2045 -1.5228 1.6228
H 0.6338 -0.2081 -0.5019
H 3.3055 -3.0792 1.3843
H 3.8632 -3.3890 -0.2754
H 2.3701 -4.1436 0.3450

Vibrational wavenumbers, cm⁻¹: 27, 50, 66, 71, 91, 115, 182, 209, 232, 282, 313, 331, 369, 395, 439, 524, 600, 627, 668, 711, 793, 840, 910, 939, 949, 951, 992, 1015, 1017, 1070, 1093, 1144, 1167, 1208, 1236, 1282, 1309, 1319, 1343, 1345, 1368, 1411, 1414, 1463, 1481, 1488, 1494, 1504, 1695, 1724, 1804, 3022, 3050, 3067, 3134, 3140, 3141, 3142, 3159, 3184, 3214, 3237, 3282
Zero-point energy: 118.4 kcal/mol
Entropy at 298.15 K (vibrations below 60 cm^-1 counted as 60): 473.1 J/(mol K)
Rotational constants (GHz): 2.250, 0.512, 0.444